**Geometry, calculated (isolated molecules, Å, at the energy minimum)**

41
C15H17FN4O3S
C -0.472 -1.729 -2.590
C -1.288 0.150 1.807
F -1.491 2.772 2.295
O -2.275 2.103 -0.391
H -1.335 -0.842 3.719
H 0.291 -0.433 3.179
H 0.933 2.284 3.168
N 0.927 0.613 0.745
C 0.834 2.936 2.304
C 2.537 -2.204 -1.027
C 3.557 -0.689 0.362
H 1.725 2.852 1.692
H -3.330 -1.925 -1.221
H -2.297 0.557 1.856
H 0.685 -3.294 -1.122
H -0.782 0.825 3.804
C -1.185 -0.898 -3.414
C -1.040 2.742 -0.664
N -2.464 -0.925 -2.894
C -2.456 -1.737 -1.818
C 2.347 -1.098 -0.144
H -0.945 3.263 -1.603
C -0.447 1.092 0.944
H 0.704 3.963 2.638
S 4.778 -1.675 -0.267
O 0.851 -1.973 -2.709
C -0.378 2.555 1.501
H 1.887 -3.706 -2.368
H 0.181 -1.101 -0.161
H -1.354 -0.801 1.274
C -0.742 -0.085 3.209
N 3.782 -2.608 -1.186
C 1.447 -2.897 -1.790
C -1.063 1.316 -0.426
O -0.475 3.424 0.396
H 3.734 0.118 1.054
C 1.044 -0.512 0.155
H -0.912 -0.331 -4.282
H -3.252 -0.406 -3.234
H -1.003 0.552 -1.190
N -1.257 -2.247 -1.603
SMILES: CC[C@@]1(/N=C/c2csnc2COc2c[nH]cn2)[C@H]2O[C@H]2O[C@@]1(C)F

41
C15H17FN4O3S
O 1.618 -1.548 3.080
C -3.771 0.638 0.836
C -2.760 2.119 -0.591
N 2.238 1.165 -2.954
H 3.186 2.005 -1.237
C 0.982 -0.583 2.285
O 1.142 -3.527 1.905
H -0.997 -3.212 1.890
C 0.135 -2.439 -1.079
C 2.006 0.407 1.806
H 1.859 -1.942 0.105
C -0.045 -2.703 1.930
C 0.224 1.687 -2.338
N -1.207 -0.800 1.039
C 0.129 -1.365 1.223
C 0.885 -2.727 3.038
H 0.795 -3.230 3.988
C -2.572 0.999 0.271
C 2.272 1.803 -1.766
H -3.945 -0.163 1.535
H 1.017 -0.543 -0.553
H 0.605 0.624 -4.269
H 1.536 1.197 1.224
H 2.484 0.843 2.681
H -0.861 -2.059 -1.298
O -1.121 1.775 -2.271
H -0.885 3.146 -0.738
S -4.979 1.682 0.278
H 0.037 -3.445 -0.671
N -3.992 2.580 -0.687
H 2.758 -0.091 1.201
F 0.102 0.100 3.112
C 0.918 1.082 -3.352
H 3.031 0.827 -3.466
H -2.086 3.573 -1.981
C -1.282 0.353 0.503
N 1.061 2.130 -1.355
H 0.683 -2.511 -2.017
C 0.873 -1.529 -0.107
H -0.404 0.919 0.186
C -1.669 2.762 -1.388
SMILES: CC[C@@]1(/N=C/c2csnc2COc2c[nH]cn2)[C@H]2O[C@H]2O[C@]1(C)F

42
C11H21N5O3S2
H 3.601 0.974 0.142
N -2.239 0.869 -0.184
H -3.822 2.149 0.429
N -0.577 -3.028 -0.219
H -2.842 1.045 -2.156
H 2.792 -0.667 -1.766
H 2.744 2.494 0.362
H -0.048 -0.210 -0.760
H 1.186 1.913 -1.475
C 1.466 -0.716 0.677
N 2.749 -1.412 0.750
C 2.622 1.446 0.081
H -0.150 1.618 0.332
C 1.855 -0.111 -1.756
O -0.325 -2.194 -2.502
H -2.215 2.570 1.048
O 1.607 -3.211 -1.298
O -0.427 1.089 2.321
C -2.158 -0.004 0.906
N -2.912 -1.137 0.962
H 2.197 0.730 2.065
C -1.328 0.146 2.008
H 1.419 -0.163 -2.753
C 2.110 1.341 -1.355
H 2.839 1.784 -2.034
C 0.902 -0.751 -0.747
S 0.438 -2.386 -1.310
C 0.427 1.568 1.252
C 1.699 0.749 1.090
H -2.436 -0.603 -1.669
H 0.691 2.578 1.561
S -1.625 -1.157 3.061
H -0.165 -3.314 0.655
H 2.697 -2.321 0.308
C -2.755 2.186 0.184
H -1.494 -2.610 -0.149
C -2.921 0.318 -1.350
H -3.977 0.110 -1.156
H 0.718 -1.152 1.348
H 3.018 -1.544 1.716
H -2.609 2.868 -0.651
N -2.750 -1.853 2.029
SMILES: CN(C)c1nnsc1OC[C@@H]1CCC[C@@H](S(N)(=O)=O)[C@H]1N

42
C11H21N5O3S2
H -1.875 -3.240 -1.645
H 0.187 1.045 -1.654
N 3.628 0.157 4.156
H -4.681 1.071 -1.977
H -0.738 -3.326 -2.978
H -2.338 -1.415 -3.228
C -1.816 -0.506 -1.345
C -1.471 -1.342 -2.571
C 0.128 -2.646 -1.123
C -0.217 -1.759 0.072
S 2.577 -1.147 4.029
H 3.625 2.442 1.064
H -0.026 2.748 1.057
H 1.813 -1.210 0.515
O -1.627 1.691 -2.766
H -0.998 0.197 0.491
N -3.898 0.721 -2.510
N 1.728 1.759 1.627
N 0.500 0.320 -1.021
O 0.599 -0.925 2.175
S -2.473 1.095 -1.774
O -2.776 1.783 -0.558
C -0.634 -0.349 -0.383
H -0.260 1.435 2.212
H 2.770 3.537 2.159
H 1.065 0.771 -0.308
C 0.388 2.262 1.939
H -3.905 1.043 -3.467
H -1.060 -2.197 0.618
H 0.416 2.983 2.764
H 0.395 -3.645 -0.775
H 1.002 -2.225 -1.624
H -0.669 -0.854 -3.124
H 2.252 3.392 0.465
C -1.029 -2.729 -2.113
C 2.210 0.854 2.579
H 1.269 -2.693 1.329
C 0.967 -1.694 1.007
H -2.636 -0.975 -0.795
C 1.661 -0.391 2.812
N 3.299 1.116 3.351
C 2.649 2.846 1.319
SMILES: CN(C)c1nnsc1OC[C@@H]1CCC[C@H](S(N)(=O)=O)[C@@H]1N

22
C9H10O3
O -0.530 0.270 0.194
C 0.660 -0.249 -0.172
C 1.596 -3.892 -0.748
C 1.701 -2.436 -0.737
C -0.382 2.593 -0.314
H 0.240 -1.383 -1.890
O 1.715 0.302 -0.007
H -2.498 3.486 0.770
H -3.431 2.760 2.196
C 0.473 -1.586 -0.841
O 1.826 -3.183 0.473
C -1.692 1.740 1.621
C -0.475 1.602 0.757
H 0.428 1.662 1.367
H 2.625 -1.976 -1.065
H 2.431 -4.487 -1.094
H 0.618 -4.349 -0.831
C -2.590 2.715 1.521
C -0.309 3.410 -1.195
H -0.384 -2.097 -0.407
H -1.789 0.969 2.375
H -0.233 4.129 -1.973
SMILES: C#C[C@@H](C=C)OC(=O)C[C@@H]1CO1

22
C9H10O3
H -1.761 -1.657 -0.829
C -0.005 0.046 3.047
C -0.185 -0.397 4.152
C -0.712 -0.348 -3.804
C 2.642 0.861 2.286
H 3.640 1.168 2.012
H 2.492 0.448 3.274
H -0.976 0.376 -4.563
H -0.431 1.484 1.585
H 0.340 -0.588 -3.716
O -1.595 -1.472 -3.707
C -1.575 -0.521 -2.643
H -2.465 0.093 -2.577
H 1.786 1.420 0.448
O -0.652 1.261 -0.707
C 1.633 0.997 1.432
C 0.210 0.612 1.720
H -0.157 -1.661 -1.527
O -0.220 -0.391 0.762
H -0.354 -0.789 5.124
C -1.030 -1.033 -1.344
C -0.626 0.090 -0.426
SMILES: C#C[C@@H](C=C)OC(=O)C[C@H]1CO1